**Bond strengths, computed (isolated molecules, 298.15 K, from a machine-learned potential, ±0.019 eV)**

C=CCN=C=S:

bond: radicals formed; bond dissociation enthalpy (eV)
- C-N: [CH2]C=C + [N]=C=S; 2.547
- C-H: C=C[CH]N=C=S + [H]; 3.398
- C-C: [CH]=C + [CH2]N=C=S; 3.936
- C-H: C=[C]CN=C=S + [H]; 4.706
- C-H: [CH]=CCN=C=S + [H]; 4.846

CC#CCN=C=S:

- C-N: [CH2]C#CC + [N]=C=S; 2.572
- C-H: CC#C[CH]N=C=S + [H]; 3.505
- C-H: [CH2]C#CCN=C=S + [H]; 3.976
- C-C: [C]#CC + [CH2]N=C=S; 4.855
- C-C: [CH3] + [C]#CCN=C=S; 5.512

CC(=O)CCN=C=S:

- C-N: [CH2]CC(C)=O + [N]=C=S; 3.217
- C-C: [CH2]C(C)=O + [CH2]N=C=S; 3.269
- C-C: C[C]=O + [CH2]CN=C=S; 3.678
- C-C: [CH3] + O=[C]CCN=C=S; 3.742
- C-H: CC(=O)C[CH]N=C=S + [H]; 3.908
- C-H: CC(=O)[CH]CN=C=S + [H]; 4.090
- C-H: [CH2]C(=O)CCN=C=S + [H]; 4.198

CC(=O)NCN=C=S:

- C-N: [CH2]NC(C)=O + [N]=C=S; 2.885
- C-H: CC(=O)N[CH]N=C=S + [H]; 3.695
- C-N: CC([NH])=O + [CH2]N=C=S; 3.705
- C-C: [CH3] + O=[C]NCN=C=S; 3.885
- C-N: C[C]=O + [NH]CN=C=S; 4.151
- C-H: [CH2]C(=O)NCN=C=S + [H]; 4.271
- N-H: CC(=O)[N]CN=C=S + [H]; 4.709

CC(C)CN=C=S:

- C-N: [CH2]C(C)C + [N]=C=S; 3.255
- C-C: C[CH]C + [CH2]N=C=S; 3.463
- C-H: CC(C)[CH]N=C=S + [H]; 3.884
- C-C: [CH3] + C[CH]CN=C=S; 3.911
- C-H: C[C](C)CN=C=S + [H]; 4.269
- C-H: [CH2]C(C)CN=C=S + [H]; 4.429

CCCN=C=S:

- C-N: [CH2]CC + [N]=C=S; 3.234
- C-C: [CH2]C + [CH2]N=C=S; 3.492
- C-H: CC[CH]N=C=S + [H]; 3.871
- C-C: [CH3] + [CH2]CN=C=S; 3.950
- C-H: C[CH]CN=C=S + [H]; 4.348
- C-H: [CH2]CCN=C=S + [H]; 4.403